Relaxed molecules, calculated positions (Å). Atoms in the order of the SMILES, hydrogens last

**CN(C)COC(=O)CCC#N**

Bonds of each atom but hydrogen, with their lengths:
C1: N2 1.453, H12 1.088, H13 1.096, H14 1.088
N2: C1 1.453, C3 1.453, C4 1.406
C3: N2 1.453, H15 1.096, H16 1.088, H17 1.088
C4: N2 1.406, O5 1.476, H18 1.086, H19 1.087
O5: C4 1.476, C6 1.332
C6: O5 1.332, O7 1.207, C8 1.508
O7: C6 1.207
C8: C6 1.508, C9 1.525, H20 1.090, H21 1.090
C9: C8 1.525, C10 1.462, H22 1.089, H23 1.088
C10: C9 1.462, N11 1.156
N11: C10 1.156

Double bond: C6=O7
Triple bond: C10#N11

atom x y z
C1 0.120 1.238 2.781
N2 0.114 -0.196 2.544
C3 -1.211 -0.774 2.692
C4 0.773 -0.578 1.362
O5 0.058 -0.051 0.183
C6 0.610 -0.357 -0.990
O7 1.615 -1.013 -1.117
C8 -0.180 0.222 -2.136
C9 0.459 -0.143 -3.472
C10 -0.299 0.419 -4.589
N11 -0.917 0.874 -5.453
H12 -0.233 1.432 3.792
H13 -0.518 1.785 2.078
H14 1.137 1.614 2.695
H15 -1.934 -0.356 1.982
H16 -1.156 -1.850 2.541
H17 -1.570 -0.585 3.702
H18 1.781 -0.175 1.331
H19 0.799 -1.660 1.263
H20 -0.234 1.303 -2.009
H21 -1.203 -0.149 -2.076
H22 1.482 0.227 -3.516
H23 0.510 -1.224 -3.586

**C=C/C=C(\C)OC**

Bonds of each atom but hydrogen, with their lengths:
C1: C2 1.340, H8 1.080, H9 1.082
C2: C1 1.340, C3 1.451, H10 1.082
C3: C2 1.451, C4 1.347, H11 1.081
C4: C3 1.347, C5 1.491, O6 1.360
C5: C4 1.491, H12 1.089, H13 1.090, H14 1.084
O6: C4 1.360, C7 1.415
C7: O6 1.415, H15 1.085, H16 1.092, H17 1.091

Double bonds: C1=C2, C3=C4

atom x y z
C1 2.139 -0.513 1.955
C2 1.385 0.245 1.147
C3 0.315 -0.284 0.322
C4 -0.469 0.448 -0.492
C5 -0.406 1.922 -0.705
O6 -1.465 -0.071 -1.259
C7 -1.682 -1.467 -1.188
H8 2.928 -0.081 2.552
H9 1.980 -1.580 2.032
H10 1.585 1.308 1.107
H11 0.159 -1.352 0.388
H12 -1.350 2.375 -0.404
H13 -0.264 2.133 -1.765
H14 0.398 2.385 -0.145
H15 -2.504 -1.676 -1.864
H16 -1.953 -1.770 -0.175
H17 -0.795 -2.018 -1.505

**C=CCC(=C)/C=C/C(F)F**

Bonds of each atom but hydrogen, with their lengths:
C1: C2 1.331, H11 1.082, H12 1.081
C2: C1 1.331, C3 1.507, H13 1.083
C3: C2 1.507, C4 1.504, H14 1.092, H15 1.093
C4: C3 1.504, C5 1.341, C6 1.461
C5: C4 1.341, H16 1.081, H17 1.081
C6: C4 1.461, C7 1.336, H18 1.084
C7: C6 1.336, C8 1.484, H19 1.082
C8: C7 1.484, F9 1.362, F10 1.362, H20 1.089
F9: C8 1.362
F10: C8 1.362

Double bonds: C1=C2, C4=C5, C6=C7

atom x y z
C1 0.499 -2.325 -0.321
C2 0.808 -1.508 -1.325
C3 0.083 -0.236 -1.681
C4 -0.976 0.193 -0.703
C5 -2.280 0.030 -0.972
C6 -0.581 0.810 0.561
C7 0.675 1.002 0.975
C8 0.964 1.654 2.276
F9 1.697 0.826 3.071
F10 1.723 2.770 2.091
H11 -0.322 -2.115 0.351
H12 1.069 -3.227 -0.148
H13 1.640 -1.759 -1.972
H14 -0.376 -0.364 -2.664
H15 0.817 0.566 -1.797
H16 -3.037 0.341 -0.265
H17 -2.612 -0.417 -1.898
H18 -1.394 1.134 1.201
H19 1.536 0.686 0.401
H20 0.067 1.941 2.822